Calculated reaction enthalpies from bond strengths (isolated molecules, 298.15 K, bond dissociation enthalpies in kJ/mol, from a machine-learned potential, ±2 kJ/mol)

C=Cc1cc(C(=O)OC)[nH]n1 + ClCl → C=CCl + COC(=O)c1cc(Cl)n[nH]1: ΔH -58 kJ/mol
  broken: C-C in C=Cc1cc(C(=O)OC)[nH]n1 513, Cl-Cl in ClCl 242
  formed: C-Cl in C=CCl 396, C-Cl in COC(=O)c1cc(Cl)n[nH]1 417

COc1cc(Cl)[nH]n1 + CCl → CCOc1cc(Cl)[nH]n1 + Cl: ΔH -44 kJ/mol
  broken: C-H in COc1cc(Cl)[nH]n1 414, C-Cl in CCl 350
  formed: C-C in CCOc1cc(Cl)[nH]n1 377, H-Cl in Cl 431

CC(=O)C1CC(C(F)(F)F)C(=O)O1 + Cl → CC(=O)C1(Cl)CC(C(F)(F)F)C(=O)O1 + [H][H]: ΔH 58 kJ/mol
  broken: C-H in CC(=O)C1CC(C(F)(F)F)C(=O)O1 360, Cl-H in Cl 431
  formed: C-Cl in CC(=O)C1(Cl)CC(C(F)(F)F)C(=O)O1 298, H-H in [H][H] 435

CC(=O)CC1C=C([Si](C)(C)C)C1 + S → CC(=O)S + CC1C=C([Si](C)(C)C)C1: ΔH 2 kJ/mol
  broken: C-C in CC(=O)CC1C=C([Si](C)(C)C)C1 349, S-H in S 380
  formed: C-S in CC(=O)S 310, C-H in CC1C=C([Si](C)(C)C)C1 417